**Conformers of N#C[C@@H](Nc1nnc2ccncc2n1)N1CCCCC1 (calculated, isolated molecules, atoms numbered as in the SMILES, hydrogens last, machine-learned potential, ±0.4 kJ/mol)**

| conformer | shape | relative energy (kJ/mol) |
| --- | --- | --- |
| 1 | C2-C3-N4-C5 -133°; C3-N4-C5-N6 -179°; C2-C3-N15-C16 -64°; C3 on N15 equatorial | 0.0 |
| 2 | C2-C3-N4-C5 -171°; C3-N4-C5-N6 26°; C2-C3-N15-C16 73°; C3 on N15 equatorial | 2.7 |
| 3 | C2-C3-N4-C5 -137°; C3-N4-C5-N6 2°; C2-C3-N15-C16 -65°; C3 on N15 equatorial | 4.7 |
| 4 | C2-C3-N4-C5 38°; C3-N4-C5-N6 179°; C2-C3-N15-C16 64°; C3 on N15 equatorial | 13.1 |
| 5 | C2-C3-N4-C5 -171°; C3-N4-C5-N6 27°; C2-C3-N15-C16 83°; C3 on N15 axial | 19.4 |